**Calculated tautomeric equilibria (isolated molecules, 298.15 K, ±0.02 eV)**

tautomer A: tautomer B; ΔH (A to B) (eV); ΔG (A to B) (eV)
COc1ccc(CC#CCC(C)=O)cc1: C=C(O)CC#CCc1ccc(OC)cc1; 0.530; 0.549
COc1ccc(CC#CCC(C)=O)cc1: COc1ccc(CC#CC=C(C)O)cc1; 0.130; 0.148
CN(C)C1C(=O)NC1CO: CN(C)C1=C(O)NC1CO; 1.339; 1.282
CN(C)C1C(=O)NC1CO: CN(C)C1C(O)=NC1CO; 0.704; 0.678